# Computed bonds broken and formed (gas phase, 298.15 K, bond dissociation enthalpies in kJ/mol, from a machine-learned potential, ±3 kJ/mol)

CCc1ccc(Cc2ccccc2)cn1 + CCl (chloromethane) → CC(C)c1ccc(Cc2ccccc2)cn1 + Cl (hydrogen chloride)
Broken: C-H in CCc1ccc(Cc2ccccc2)cn1 365.6, C-Cl in CCl (chloromethane) 349.7
Formed: C-C in CC(C)c1ccc(Cc2ccccc2)cn1 322.0, H-Cl in Cl (hydrogen chloride) 431.1
ΔH = 715.3 - 753.1 = -37.8 kJ/mol